Conformers, calculated (isolated molecules, atoms numbered as in the SMILES, hydrogens last, machine-learned potential, ±0.1 kcal/mol)

C[Si](C)(C)OCn1ncnn1

conformer	shape	relative energy (kcal/mol)
1	C1-Si2-O5-C6 -161°; Si2-O5-C6-N7 -65°; O5-C6-N7-N8 -74°	0.00
2	C1-Si2-O5-C6 28°; Si2-O5-C6-N7 79°; O5-C6-N7-N8 -82°	0.48
3	C1-Si2-O5-C6 34°; Si2-O5-C6-N7 73°; O5-C6-N7-N8 -88°	0.50
4	C1-Si2-O5-C6 -61°; Si2-O5-C6-N7 111°; O5-C6-N7-N8 -77°	1.50

C=CCC(=C)COC=C

conformer	shape	relative energy (kcal/mol)
1	C1-C2-C3-C4 -112°; C2-C3-C4-C5 -115°; C3-C4-C6-O7 56°; C4-C6-O7-C8 -177°; C6-O7-C8-C9 -1°	0.00
2	C1-C2-C3-C4 -118°; C2-C3-C4-C5 -113°; C3-C4-C6-O7 180°; C4-C6-O7-C8 -180°; C6-O7-C8-C9 0°	0.49
3	C1-C2-C3-C4 -118°; C2-C3-C4-C5 12°; C3-C4-C6-O7 -55°; C4-C6-O7-C8 178°; C6-O7-C8-C9 1°	0.50
4	C1-C2-C3-C4 -114°; C2-C3-C4-C5 126°; C3-C4-C6-O7 -49°; C4-C6-O7-C8 177°; C6-O7-C8-C9 1°	0.67
5	C1-C2-C3-C4 -119°; C2-C3-C4-C5 -116°; C3-C4-C6-O7 174°; C4-C6-O7-C8 -82°; C6-O7-C8-C9 6°	1.27

N[C@H]1CCC[C@@H](C2CC2)C1

conformer	shape	relative energy (kcal/mol)
1	H11-N1-C2-C3 61°; C5-C6-C7-C8 -154°; N1 on C2 equatorial; C7 on C6 equatorial	0.00
2	H11-N1-C2-C3 -180°; C5-C6-C7-C8 -83°; N1 on C2 equatorial; C7 on C6 equatorial	0.23
3	H11-N1-C2-C3 60°; C5-C6-C7-C8 153°; N1 on C2 equatorial; C7 on C6 equatorial	1.63
4	H11-N1-C2-C3 61°; C5-C6-C7-C8 44°; N1 on C2 equatorial; C7 on C6 equatorial	1.73
5	H11-N1-C2-C3 -179°; C5-C6-C7-C8 154°; N1 on C2 equatorial; C7 on C6 equatorial	1.87

CC[C@H](CC[C@H]1C[C@H](/C=N/O)CCN1)c1ncc(C#N)[nH]1

conformer	shape	relative energy (kcal/mol)
1	C1-C2-C3-C4 -72°; C2-C3-C4-C5 157°; C3-C4-C5-C6 68°; C4-C5-C6-C7 60°; C7-C8-C9-N10 110°; C5 on C6 equatorial; C9 on C8 axial	0.00
2	C1-C2-C3-C4 60°; C2-C3-C4-C5 171°; C3-C4-C5-C6 179°; C4-C5-C6-C7 179°; C7-C8-C9-N10 -130°; C5 on C6 equatorial; C9 on C8 axial	0.74
3	C1-C2-C3-C4 -62°; C2-C3-C4-C5 179°; C3-C4-C5-C6 177°; C4-C5-C6-C7 64°; C7-C8-C9-N10 -131°; C5 on C6 equatorial; C9 on C8 axial	1.47
4	C1-C2-C3-C4 -177°; C2-C3-C4-C5 66°; C3-C4-C5-C6 59°; C4-C5-C6-C7 152°; C7-C8-C9-N10 -129°; C5 on C6 equatorial; C9 on C8 axial	1.65
5	C1-C2-C3-C4 -64°; C2-C3-C4-C5 180°; C3-C4-C5-C6 -178°; C4-C5-C6-C7 60°; C7-C8-C9-N10 -121°	6.58